## Conformers, computed (gas phase, atoms numbered as in the SMILES, hydrogens last, ±0.004 eV)

### CC(=O)C[N@]1C[C@@H]1CC#N

| conformer | shape | relative energy (eV) |
| --- | --- | --- |
| 1 | C1-C2-C4-N5 71°; C2-C4-N5-C6 154°; C6-C7-C8-C9 91° | 0.000 |
| 2 | C1-C2-C4-N5 -58°; C2-C4-N5-C6 -93°; C6-C7-C8-C9 -144° | 0.001 |
| 3 | C1-C2-C4-N5 25°; C2-C4-N5-C6 157°; C6-C7-C8-C9 -155° | 0.003 |
| 4 | C1-C2-C4-N5 -28°; C2-C4-N5-C6 -96°; C6-C7-C8-C9 91° | 0.018 |

### CC(=O)C[N@]1C[C@H]1CN

| conformer | shape | relative energy (eV) |
| --- | --- | --- |
| 1 | C1-C2-C4-N5 -31°; C2-C4-N5-C6 -89°; C6-C7-C8-N9 146°; C7-C8-N9-H20 -66° | 0.000 |
| 2 | C1-C2-C4-N5 25°; C2-C4-N5-C6 157°; C6-C7-C8-N9 29°; C7-C8-N9-H20 176° | 0.001 |
| 3 | C1-C2-C4-N5 164°; C2-C4-N5-C6 148°; C6-C7-C8-N9 29°; C7-C8-N9-H20 59° | 0.012 |
| 4 | C1-C2-C4-N5 30°; C2-C4-N5-C6 156°; C6-C7-C8-N9 154°; C7-C8-N9-H20 70° | 0.018 |

### CC(=O)C[N@]1C[C@@H]1CN

| conformer | shape | relative energy (eV) |
| --- | --- | --- |
| 1 | C1-C2-C4-N5 65°; C2-C4-N5-C6 165°; C6-C7-C8-N9 -155°; C7-C8-N9-H20 77°; hydrogen bond N9-H···O3 2.22 Å | 0.000 |
| 2 | C1-C2-C4-N5 21°; C2-C4-N5-C6 160°; C6-C7-C8-N9 -145°; C7-C8-N9-H20 -69° | 0.023 |
| 3 | C1-C2-C4-N5 160°; C2-C4-N5-C6 154°; C6-C7-C8-N9 -170°; C7-C8-N9-H20 60°; hydrogen bond N9-H···O3 2.15 Å | 0.044 |
| 4 | C1-C2-C4-N5 -27°; C2-C4-N5-C6 -90°; C6-C7-C8-N9 -154°; C7-C8-N9-H20 67° | 0.052 |
| 5 | C1-C2-C4-N5 57°; C2-C4-N5-C6 141°; C6-C7-C8-N9 -25°; C7-C8-N9-H20 146°; hydrogen bond N9-H···O3 2.28 Å | 0.059 |

### CC(=O)C[N@]1C[C@H]1O

| conformer | shape | relative energy (eV) |
| --- | --- | --- |
| 1 | C1-C2-C4-N5 164°; C2-C4-N5-C6 144°; C6-C7-O8-H17 135° | 0.000 |
| 2 | C1-C2-C4-N5 16°; C2-C4-N5-C6 156°; C6-C7-O8-H17 46° | 0.012 |
| 3 | C1-C2-C4-N5 -33°; C2-C4-N5-C6 -87°; C6-C7-O8-H17 56° | 0.020 |

### CC(=O)C[N@]1C[C@H]1Oc1ccccc1

| conformer | shape | relative energy (eV) |
| --- | --- | --- |
| 1 | C1-C2-C4-N5 45°; C2-C4-N5-C6 166°; C6-C7-O8-C9 153°; C7-O8-C9-C10 -177° | 0.000 |
| 2 | C1-C2-C4-N5 -39°; C2-C4-N5-C6 -88°; C6-C7-O8-C9 151°; C7-O8-C9-C10 175° | 0.030 |
| 3 | C1-C2-C4-N5 23°; C2-C4-N5-C6 156°; C6-C7-O8-C9 -87°; C7-O8-C9-C10 -176° | 0.062 |
| 4 | C1-C2-C4-N5 -32°; C2-C4-N5-C6 -89°; C6-C7-O8-C9 -85°; C7-O8-C9-C10 3° | 0.079 |

### CC(=O)C[N@]1C[C@@H]1Oc1ccccc1

| conformer | shape | relative energy (eV) |
| --- | --- | --- |
| 1 | C1-C2-C4-N5 -31°; C2-C4-N5-C6 -90°; C6-C7-O8-C9 -156°; C7-O8-C9-C10 -173° | 0.000 |
| 2 | C1-C2-C4-N5 -28°; C2-C4-N5-C6 -88°; C6-C7-O8-C9 -158°; C7-O8-C9-C10 -168° | 0.001 |
| 3 | C1-C2-C4-N5 -61°; C2-C4-N5-C6 -85°; C6-C7-O8-C9 -156°; C7-O8-C9-C10 10° | 0.012 |
| 4 | C1-C2-C4-N5 -171°; C2-C4-N5-C6 171°; C6-C7-O8-C9 -158°; C7-O8-C9-C10 -172° | 0.018 |